Reaction thermochemistry (computed, gas phase, 298.15 K, machine-learned potential, ±0.9 kcal/mol)

reaction	type	reaction enthalpy (kcal/mol)	Gibbs energy of reaction (kcal/mol)	log10 K
O=[N+]([O-])c1ccccc1Cc1cc(O)no1 + water, O = Oc1cc(Cc2ccccc2)on1 + nitric acid, O[N+](=O)[O-]	reverse of the nitration of the aromatic ring with nitric acid	28.4	26.5	-19.4
O=[N+]([O-])c1c(O)noc1Cc1ccccc1 + water, O = Oc1cc(Cc2ccccc2)on1 + nitric acid, O[N+](=O)[O-]	reverse of the nitration of the aromatic ring with nitric acid	27.6	25.3	-18.6